Bond dissociation enthalpies, calculated (isolated molecules, 298.15 K, ±0.03 eV):

CC(=O)NCC(Cl)NC(C)=O

bond: radicals formed, bond dissociation enthalpy (eV)
C-Cl: CC(=O)N[CH]CNC(C)=O + [Cl] (chlorine atom), 3.412
C-C: [CH2]NC(C)=O + CC(=O)N[CH]Cl, 3.628
C-C: CC(=O)NCC(Cl)N[C]=O + [CH3] (methyl radical), 3.906
C-C: [CH3] (methyl radical) + CC(=O)NC(Cl)CN[C]=O, 3.940
C-H: CC(=O)NC[C](Cl)NC(C)=O + [H] (hydrogen atom), 4.195
C-H: CC(=O)N[CH]C(Cl)NC(C)=O + [H] (hydrogen atom), 4.196
C-H: [CH2]C(=O)NC(Cl)CNC(C)=O + [H] (hydrogen atom), 4.261
C-N: CC(=O)NCC([NH])Cl + C[C]=O (acetyl radical), 4.262
C-H: [CH2]C(=O)NCC(Cl)NC(C)=O + [H] (hydrogen atom), 4.276
C-N: CC(=O)NC[CH]Cl + CC([NH])=O, 4.292
C-N: CC([NH])=O + [CH2]C(Cl)NC(C)=O, 4.320
C-N: C[C]=O (acetyl radical) + CC(=O)NC(Cl)C[NH], 4.351
N-H: CC(=O)[N]CC(Cl)NC(C)=O + [H] (hydrogen atom), 4.768
N-H: CC(=O)[N]C(Cl)CNC(C)=O + [H] (hydrogen atom), 4.829

CC(=O)NCC(Cl)c1ccc(F)cc1

C-C: [CH2]NC(C)=O + Fc1ccc([CH]Cl)cc1, 3.145
C-Cl: CC(=O)NC[CH]c1ccc(F)cc1 + [Cl] (chlorine atom), 3.286
C-H: CC(=O)NC[C](Cl)c1ccc(F)cc1 + [H] (hydrogen atom), 3.802
C-C: [CH3] (methyl radical) + O=[C]NCC(Cl)c1ccc(F)cc1, 3.883
C-H: CC(=O)N[CH]C(Cl)c1ccc(F)cc1 + [H] (hydrogen atom), 4.059
C-N: CC([NH])=O + [CH2]C(Cl)c1ccc(F)cc1, 4.224
C-H: [CH2]C(=O)NCC(Cl)c1ccc(F)cc1 + [H] (hydrogen atom), 4.270
C-N: C[C]=O (acetyl radical) + [NH]CC(Cl)c1ccc(F)cc1, 4.270
C-C: CC(=O)NC[CH]Cl + Fc1cc[c]cc1, 4.471
N-H: CC(=O)[N]CC(Cl)c1ccc(F)cc1 + [H] (hydrogen atom), 4.743
C-H: CC(=O)NCC(Cl)c1[c]cc(F)cc1 + [H] (hydrogen atom), 4.914
C-H: CC(=O)NCC(Cl)c1c[c]c(F)cc1 + [H] (hydrogen atom), 5.001
C-F: CC(=O)NCC(Cl)c1cc[c]cc1 + [F] (fluorine atom), 5.491

CC(=O)OC(Cl)CCc1ccccc1

C-C: [CH2]C(Cl)OC(C)=O + [CH2]c1ccccc1 (benzyl radical), 3.432
C-Cl: CC(=O)O[CH]CCc1ccccc1 + [Cl] (chlorine atom), 3.650
C-O: CC([O])=O + Cl[CH]CCc1ccccc1, 3.806
C-H: CC(=O)OC(Cl)C[CH]c1ccccc1 + [H] (hydrogen atom), 3.868
C-C: CC(=O)O[CH]Cl + [CH2]Cc1ccccc1, 4.012
C-C: [CH3] (methyl radical) + O=[C]OC(Cl)CCc1ccccc1, 4.101
C-O: C[C]=O (acetyl radical) + [O]C(Cl)CCc1ccccc1, 4.177
C-H: CC(=O)O[C](Cl)CCc1ccccc1 + [H] (hydrogen atom), 4.259
C-H: [CH2]C(=O)OC(Cl)CCc1ccccc1 + [H] (hydrogen atom), 4.271
C-H: CC(=O)OC(Cl)[CH]Cc1ccccc1 + [H] (hydrogen atom), 4.315
C-C: [CH2]CC(Cl)OC(C)=O + [c]1ccccc1 (phenyl radical), 4.495
C-H: CC(=O)OC(Cl)CCc1[c]cccc1 + [H] (hydrogen atom), 4.871
C-H: CC(=O)OC(Cl)CCc1c[c]ccc1 + [H] (hydrogen atom), 4.880
C-H: CC(=O)OC(Cl)CCc1cc[c]cc1 + [H] (hydrogen atom), 4.899

CC(=O)OC(Cl)Cc1ccc(F)cc1

C-C: CC(=O)O[CH]Cl + [CH2]c1ccc(F)cc1, 3.451
C-Cl: CC(=O)O[CH]Cc1ccc(F)cc1 + [Cl] (chlorine atom), 3.650
C-O: CC([O])=O + Fc1ccc(C[CH]Cl)cc1, 3.821
C-H: CC(=O)OC(Cl)[CH]c1ccc(F)cc1 + [H] (hydrogen atom), 3.950
C-C: [CH3] (methyl radical) + O=[C]OC(Cl)Cc1ccc(F)cc1, 4.138
C-O: C[C]=O (acetyl radical) + [O]C(Cl)Cc1ccc(F)cc1, 4.233
C-H: [CH2]C(=O)OC(Cl)Cc1ccc(F)cc1 + [H] (hydrogen atom), 4.280
C-H: CC(=O)O[C](Cl)Cc1ccc(F)cc1 + [H] (hydrogen atom), 4.303
C-C: [CH2]C(Cl)OC(C)=O + Fc1cc[c]cc1, 4.538
C-H: CC(=O)OC(Cl)Cc1[c]cc(F)cc1 + [H] (hydrogen atom), 4.900
C-H: CC(=O)OC(Cl)Cc1c[c]c(F)cc1 + [H] (hydrogen atom), 5.002
C-F: CC(=O)OC(Cl)Cc1cc[c]cc1 + [F] (fluorine atom), 5.489

CC(=O)OCC(Cl)c1ccc(C)cc1

C-Cl: CC(=O)OC[CH]c1ccc(C)cc1 + [Cl] (chlorine atom), 3.186
C-C: [CH2]OC(C)=O + Cc1ccc([CH]Cl)cc1, 3.307
C-H: CC(=O)OC[C](Cl)c1ccc(C)cc1 + [H] (hydrogen atom), 3.807
C-O: CC([O])=O + [CH2]C(Cl)c1ccc(C)cc1, 3.845
C-H: [CH2]c1ccc(C(Cl)COC(C)=O)cc1 + [H] (hydrogen atom), 3.879
C-C: [CH3] (methyl radical) + Cc1ccc(C(Cl)CO[C]=O)cc1, 4.103
C-H: CC(=O)O[CH]C(Cl)c1ccc(C)cc1 + [H] (hydrogen atom), 4.218
C-H: [CH2]C(=O)OCC(Cl)c1ccc(C)cc1 + [H] (hydrogen atom), 4.275
C-O: C[C]=O (acetyl radical) + Cc1ccc(C(Cl)C[O])cc1, 4.349
C-C: CC(=O)OC[CH]Cl + Cc1cc[c]cc1, 4.385
C-C: CC(=O)OCC(Cl)c1cc[c]cc1 + [CH3] (methyl radical), 4.495
C-H: CC(=O)OCC(Cl)c1c[c]c(C)cc1 + [H] (hydrogen atom), 4.890
C-H: CC(=O)OCC(Cl)c1[c]cc(C)cc1 + [H] (hydrogen atom), 4.898

CC(C)(C)C(Cl)CO

C-C: [CH3] (methyl radical) + C[C](C)C(Cl)CO, 3.647
C-C: CC(C)(C)[CH]Cl + [CH2]O, 3.682
C-C: C[C](C)C (tert-butyl radical) + OC[CH]Cl, 3.720
C-Cl: CC(C)(C)[CH]CO + [Cl] (chlorine atom), 3.762
C-O: [CH2]C(Cl)C(C)(C)C + [OH] (hydroxyl radical), 4.082
C-H: CC(C)(C)C(Cl)[CH]O + [H] (hydrogen atom), 4.105
C-H: CC(C)(C)[C](Cl)CO + [H] (hydrogen atom), 4.203
C-H: [CH2]C(C)(C)C(Cl)CO + [H] (hydrogen atom), 4.411
O-H: CC(C)(C)C(Cl)C[O] + [H] (hydrogen atom), 4.626